Geometry of O=C(Oc1nnon1)[C@H]1CC[C@@H]2SCS[C@]23CCO[C@@H]13, C11H13N3O4S2, computed (gas phase, Å, at the energy minimum)

Rotational constants (GHz): 0.514, 0.213, 0.207

33
O=C(Oc1nnon1)[C@H]1CC[C@@H]2SCS[C@]23CCO[C@@H]13
O 1.60 -0.60 -1.97
C 0.43 -0.65 -1.74
O -0.50 0.08 -2.46
C 0.01 0.85 -3.44
N 0.49 0.33 -4.62
N 0.82 1.31 -5.33
O 0.56 2.48 -4.61
N 0.05 2.14 -3.40
C -0.29 -1.50 -0.72
C 0.68 -2.39 0.11
C 1.02 -1.85 1.53
C 1.10 -0.34 1.42
S 1.85 0.74 2.66
C 1.47 2.21 1.63
S 0.20 1.86 0.34
C -0.26 0.27 1.12
C -1.34 0.57 2.16
C -2.59 0.66 1.23
O -2.26 -0.01 -0.01
C -1.08 -0.71 0.31
H -0.98 -2.12 -1.29
H 0.24 -3.38 0.21
H 1.61 -2.49 -0.45
H 0.28 -2.16 2.27
H 1.98 -2.27 1.84
H 1.70 -0.17 0.52
H 2.36 2.55 1.12
H 1.11 2.99 2.30
H -1.18 1.50 2.71
H -1.43 -0.25 2.87
H -3.45 0.17 1.68
H -2.83 1.69 0.99
H -1.36 -1.49 1.03